## Conformers (calculated, isolated molecules, atoms numbered as in the SMILES, hydrogens last, ±0.4 kJ/mol)

### C=C(C)/C=C/C=C\C#N

{"conformer": "1", "shape": "C1-C2-C4-C5 180°; C4-C5-C6-C7 -180°", "relative_energy_kj_per_mol": 0.0}
{"conformer": "2", "shape": "C1-C2-C4-C5 31°; C4-C5-C6-C7 179°", "relative_energy_kj_per_mol": 14.1}
{"conformer": "3", "shape": "C1-C2-C4-C5 180°; C4-C5-C6-C7 -12°", "relative_energy_kj_per_mol": 15.5}
{"conformer": "4", "shape": "C1-C2-C4-C5 35°; C4-C5-C6-C7 -22°", "relative_energy_kj_per_mol": 28.8}

### C=C(C)/C=C\C=C\C#N

{"conformer": "1", "shape": "C1-C2-C4-C5 180°; C4-C5-C6-C7 180°", "relative_energy_kj_per_mol": 0.0}
{"conformer": "2", "shape": "C1-C2-C4-C5 -48°; C4-C5-C6-C7 175°", "relative_energy_kj_per_mol": 1.7}
{"conformer": "3", "shape": "C1-C2-C4-C5 -171°; C4-C5-C6-C7 52°", "relative_energy_kj_per_mol": 19.9}
{"conformer": "4", "shape": "C1-C2-C4-C5 53°; C4-C5-C6-C7 39°", "relative_energy_kj_per_mol": 23.0}

### C=C(C)/C=C/C=C/C(=O)O

{"conformer": "1", "shape": "C1-C2-C4-C5 180°; C4-C5-C6-C7 180°; C6-C7-C8-O9 0°; C7-C8-O10-H20 -180°", "relative_energy_kj_per_mol": 0.0}
{"conformer": "2", "shape": "C1-C2-C4-C5 -180°; C4-C5-C6-C7 -180°; C6-C7-C8-O9 -180°; C7-C8-O10-H20 -180°", "relative_energy_kj_per_mol": 1.4}
{"conformer": "3", "shape": "C1-C2-C4-C5 31°; C4-C5-C6-C7 180°; C6-C7-C8-O9 0°; C7-C8-O10-H20 -180°", "relative_energy_kj_per_mol": 13.3}
{"conformer": "4", "shape": "C1-C2-C4-C5 -180°; C4-C5-C6-C7 23°; C6-C7-C8-O9 -1°; C7-C8-O10-H20 180°", "relative_energy_kj_per_mol": 13.5}
{"conformer": "5", "shape": "C1-C2-C4-C5 -32°; C4-C5-C6-C7 180°; C6-C7-C8-O9 180°; C7-C8-O10-H20 -180°", "relative_energy_kj_per_mol": 14.8}

### C=C(C)/C=C\C=C/C(=O)O

{"conformer": "1", "shape": "C1-C2-C4-C5 46°; C4-C5-C6-C7 -172°; C6-C7-C8-O9 2°; C7-C8-O10-H20 -180°", "relative_energy_kj_per_mol": 0.0}
{"conformer": "2", "shape": "C1-C2-C4-C5 -180°; C4-C5-C6-C7 180°; C6-C7-C8-O9 0°; C7-C8-O10-H20 180°", "relative_energy_kj_per_mol": 0.7}
{"conformer": "3", "shape": "C1-C2-C4-C5 46°; C4-C5-C6-C7 -172°; C6-C7-C8-O9 -177°; C7-C8-O10-H20 180°", "relative_energy_kj_per_mol": 5.9}
{"conformer": "4", "shape": "C1-C2-C4-C5 -180°; C4-C5-C6-C7 -180°; C6-C7-C8-O9 178°; C7-C8-O10-H20 180°", "relative_energy_kj_per_mol": 6.8}